## Geometry, calculated (isolated molecules, Å, at the energy minimum)

### CC(=O)C[C@@H]1C(=O)N[C@H]1C(C)=O, C8H11NO3

23
CC(=O)C[C@@H]1C(=O)N[C@H]1C(C)=O
C 0.75 -0.97 1.54
N 0.39 1.09 -2.23
O -2.31 1.47 -2.04
O 1.02 -0.98 -3.17
H -2.21 0.52 0.96
H 1.95 -2.55 2.32
C 0.60 -0.27 -2.31
H 0.16 1.71 -2.99
C 1.20 -0.89 0.10
O -0.36 -0.64 1.87
H 0.21 1.65 -0.16
H 2.71 -0.97 2.41
C 1.76 -1.49 2.52
C -2.48 1.37 0.34
H 2.04 -0.20 0.04
H -2.18 2.27 0.86
C -1.76 1.31 -0.98
C 0.11 -0.48 -0.86
H -0.76 -1.14 -0.80
C -0.27 1.03 -0.93
H -3.55 1.40 0.16
H 1.39 -1.38 3.54
H 1.60 -1.87 -0.20

Rotational constants (GHz): 1.202, 0.726, 0.486

### CC(=O)C[C@@H]1C(=O)N[C@H]1C(F)(F)F, C7H8F3NO2

21
CC(=O)C[C@@H]1C(=O)N[C@H]1C(F)(F)F
H 2.58 2.84 -0.75
H 1.69 2.43 -2.22
C 1.12 1.30 -0.52
H 0.14 -0.28 1.66
H 0.49 0.09 -2.14
C -1.77 0.38 -0.24
C -0.67 -0.75 1.12
H 1.50 -0.73 -0.98
H -0.90 -1.50 -0.94
H 2.95 1.35 -1.65
F -1.17 -2.18 2.92
C -0.58 -0.59 -0.42
F 0.32 -2.83 1.49
C 0.66 -0.03 -1.07
C 2.16 2.03 -1.33
F -1.77 -2.85 0.96
N -1.91 0.01 1.09
O 0.67 1.76 0.51
C -0.84 -2.16 1.62
H -2.33 0.55 1.83
O -2.34 1.16 -0.94

Rotational constants (GHz): 1.320, 0.519, 0.448

### CC(=O)C[C@@H]1C(=O)N[C@@H]1C(N)=O, C7H10N2O3

22
CC(=O)C[C@@H]1C(=O)N[C@@H]1C(N)=O
H 0.64 1.17 -0.18
C -1.15 0.65 -1.18
H 0.17 -1.79 -1.40
H 1.82 -1.66 -1.92
O 2.68 -0.97 0.32
C -0.40 0.98 0.09
H -0.07 -2.30 1.08
N 1.15 -1.73 -1.18
O -1.55 -0.47 -1.42
H -2.07 2.50 -1.69
H -1.54 -0.39 1.30
H -1.77 1.42 -3.07
C 0.45 -1.34 1.10
C -0.51 -0.10 1.14
O 0.22 1.17 3.21
H -0.78 1.92 0.50
C -1.37 1.79 -2.14
C 1.54 -1.31 0.05
H -0.43 2.33 -2.31
H 1.82 -1.14 2.82
N 0.92 -0.95 2.43
C 0.22 0.23 2.46

Rotational constants (GHz): 1.216, 0.790, 0.565